Distorted molecules, calculated positions (Å), displacements from the relaxed shape (Å), forces (kJ/mol/Å, ±0.9) and work on the way back, half of force times distance (kJ/mol). Atoms in the order of the SMILES, hydrogens last

COC(=O)[C@H](O)CC(=O)CCc1ccccc1

33
positions, displacements, forces, work
C -4.278 0.992 -3.199 -0.074 -0.004 0.010 189.1 14.2 84.6 6.6
O -2.902 1.465 -3.121 -0.016 -0.067 -0.088 -120.9 244.2 158.0 14.2
C -1.916 0.678 -3.216 -0.009 -0.002 0.103 3.6 -549.1 -520.4 26.3
O -2.053 -0.490 -3.821 0.006 -0.079 -0.014 92.5 391.2 295.2 17.2
C -0.533 1.278 -3.074 -0.002 0.022 -0.042 -26.2 -187.5 258.2 7.5
O 0.439 0.301 -3.311 -0.001 0.023 -0.004 -115.1 -214.2 -88.3 2.2
C -0.401 1.749 -1.637 -0.024 0.017 -0.043 125.2 -12.2 101.2 3.8
C -0.577 0.543 -0.653 0.045 -0.045 -0.027 -170.2 93.1 24.8 6.3
O -1.652 -0.049 -0.656 -0.012 0.018 0.047 86.2 21.6 -39.0 1.2
C 0.441 0.262 0.435 -0.002 -0.051 0.036 157.1 328.3 -323.4 14.3
C 0.044 -0.775 1.334 -0.060 0.059 -0.007 138.7 -452.8 -24.2 17.4
C 1.187 -1.032 2.282 -0.016 0.031 -0.060 77.6 -22.9 220.2 7.6
C 2.318 -1.867 1.971 0.015 -0.008 -0.048 -93.9 162.9 236.9 7.0
C 3.362 -2.038 2.936 0.018 -0.001 0.012 -196.6 84.6 -65.3 2.2
C 3.330 -1.429 4.194 0.033 -0.010 0.024 -354.4 97.7 -231.0 9.1
C 2.202 -0.636 4.513 -0.004 -0.010 0.010 -92.5 104.8 -22.8 0.5
C 1.117 -0.415 3.589 -0.051 0.036 -0.005 518.7 -364.3 -163.0 19.4
H -4.304 0.116 -2.593 0.020 -0.001 -0.011 -48.2 -43.9 65.8 0.8
H -4.886 1.822 -2.878 -0.005 0.037 0.027 -12.4 -5.8 -0.5 0.1
H -4.377 0.694 -4.183 -0.011 -0.033 0.067 -83.3 -38.0 -191.7 5.3
H -0.349 2.067 -3.707 0.054 -0.046 -0.007 -25.4 184.0 -157.3 4.4
H -0.104 -0.494 -3.680 -0.066 -0.026 0.013 112.5 165.0 72.7 5.4
H 0.606 2.179 -1.485 -0.019 0.039 -0.015 -32.5 -19.6 -17.6 -0.1
H -1.110 2.559 -1.418 -0.007 0.040 -0.031 -5.7 -45.4 10.4 1.0
H 0.595 1.245 0.965 -0.035 0.006 0.010 -2.0 -71.3 -43.3 0.4
H 1.429 0.109 -0.174 0.059 -0.004 -0.025 -139.4 -8.5 135.2 5.8
H -0.081 -1.762 0.714 -0.011 -0.027 -0.039 -12.1 162.2 101.7 4.1
H -0.857 -0.620 1.869 -0.026 -0.009 0.015 -81.5 38.7 27.7 -1.1
H 2.275 -2.366 1.039 -0.067 -0.020 -0.014 43.0 -48.5 -71.3 0.5
H 4.154 -2.649 2.647 -0.033 0.010 -0.012 129.2 -91.9 -23.8 2.4
H 4.056 -1.520 4.890 -0.048 0.038 0.014 226.9 -45.5 180.9 5.0
H 2.155 -0.052 5.476 -0.003 0.095 0.005 14.3 -92.7 -94.6 4.7
H 0.328 0.137 3.829 0.011 -0.026 -0.031 -301.6 221.7 103.9 6.2

Sum of the work: 207.7 kJ/mol. Energy above the relaxed shape: 212.0 kJ/mol

C=C/C=C/O[C@H](F)C=C

18
positions, displacements, forces, work
C 2.038 -3.189 -0.130 -0.016 -0.004 -0.017 442.5 -65.1 96.0 4.2
C 0.831 -2.768 -0.335 0.028 -0.039 -0.088 -302.9 287.0 102.0 14.3
C 0.366 -1.380 0.052 -0.031 -0.006 -0.029 376.2 -221.6 -6.2 5.1
C -0.842 -0.969 -0.080 0.032 0.014 -0.014 -263.8 -268.3 -134.8 5.2
O -1.305 0.201 0.178 0.091 -0.056 0.006 -351.4 402.5 97.9 27.0
C -0.567 1.329 0.356 -0.070 0.036 -0.015 307.9 -242.8 152.2 16.3
F 0.100 1.130 1.691 0.020 -0.026 0.067 -96.3 82.2 -169.8 7.7
C -1.229 2.614 0.301 0.009 0.034 -0.014 -635.0 -823.8 784.2 22.4
C -0.949 3.502 -0.444 -0.097 -0.079 0.026 351.5 1162.6 -787.8 73.2
H 2.314 -4.242 -0.402 0.005 -0.040 -0.034 -11.3 117.7 43.5 3.1
H 2.919 -2.495 0.364 0.074 0.053 0.107 -237.0 -174.1 -144.9 21.1
H -0.026 -3.366 -0.597 -0.057 0.026 0.024 28.8 -59.7 -54.4 2.2
H 1.097 -0.729 0.499 -0.051 -0.028 0.027 26.9 16.4 -1.1 0.9
H -1.705 -1.616 -0.407 -0.057 0.042 -0.003 119.7 47.7 17.6 2.4
H 0.236 1.235 -0.342 -0.080 -0.007 0.014 95.2 45.7 -35.7 4.2
H -2.224 2.585 0.910 -0.120 -0.068 -0.049 184.3 40.0 -81.1 10.4
H -0.032 3.536 -1.104 -0.049 0.045 0.003 -95.6 -53.5 76.6 -1.3
H -1.436 4.607 -0.527 -0.045 0.091 -0.032 60.4 -293.5 45.8 15.4

Sum of the work: 234.0 kJ/mol. Energy above the relaxed shape: 231.3 kJ/mol

C[S@](=O)CC(=O)C[C@H](O)CO

23
positions, displacements, forces, work
C -1.859 1.955 -0.249 0.151 -0.136 0.147 -421.1 1027.7 -1785.5 232.9
S -0.670 1.903 -1.640 0.021 0.108 -0.070 -83.8 -452.1 397.5 39.2
O -0.841 0.342 -1.735 -0.083 -0.010 0.198 103.6 151.6 -161.5 21.0
C 0.715 2.115 -0.411 0.000 0.118 0.016 192.2 -323.9 -111.7 20.0
C 0.759 0.830 0.832 0.045 -0.064 0.220 -100.1 166.8 -495.5 62.1
O 0.120 1.085 1.794 -0.004 0.035 0.133 42.6 -88.2 125.3 -6.7
C 1.441 -0.485 0.181 0.008 -0.111 -0.067 -293.9 275.7 595.8 36.4
C 0.746 -1.663 1.170 -0.160 -0.043 0.216 621.7 58.4 -856.6 143.5
O 1.802 -2.675 0.595 0.059 0.043 -0.046 796.0 728.2 1836.5 3.1
C -0.476 -1.953 0.460 0.049 -0.009 -0.090 -634.5 -78.8 547.8 39.8
O -0.655 -2.359 -0.836 -0.068 -0.087 -0.010 -3.1 483.8 -296.6 19.5
H -1.877 2.920 -0.041 0.088 -0.210 0.031 15.5 439.1 188.4 42.5
H -1.864 1.449 0.420 0.056 0.029 -0.034 74.8 -1122.8 1315.6 36.6
H -2.970 2.020 -0.874 -0.038 0.112 0.068 278.6 -100.6 170.4 5.1
H 0.540 3.090 0.043 -0.069 0.116 0.002 88.4 12.6 -22.0 2.3
H 1.672 1.732 -1.051 0.071 -0.231 0.007 -169.3 209.9 141.2 29.8
H 2.399 -0.229 0.491 -0.088 0.011 -0.013 227.1 -52.4 67.0 10.7
H 1.437 -0.369 -0.863 0.047 0.143 -0.029 -91.4 -77.6 -121.8 5.9
H 0.994 -1.499 2.169 0.043 -0.023 0.136 -62.8 13.1 145.0 -8.4
H 1.455 -2.954 -0.024 0.013 0.080 0.195 -925.7 -770.5 -1670.1 199.7
H -1.370 -1.145 1.073 -0.176 -0.027 0.276 219.2 -153.1 -238.4 50.1
H -0.869 -2.827 1.017 -0.023 -0.001 -0.085 6.0 -10.4 -3.0 -0.1
H -0.879 -1.410 -1.449 -0.194 0.035 -0.131 120.1 -336.5 232.6 32.8

Sum of the work: 1018.0 kJ/mol. Energy above the relaxed shape: 1004.9 kJ/mol

CC(=O)/C=C\c1cccc(NC(C)=O)c1

28
positions, displacements, forces, work
C 2.781 -1.254 0.191 0.010 0.005 -0.113 270.3 158.2 462.8 24.4
C 2.537 -0.830 1.637 0.027 -0.075 -0.063 -326.7 -123.0 31.0 0.8
O 3.023 0.126 2.135 -0.076 -0.080 -0.019 178.4 197.3 60.5 15.2
C 1.515 -1.568 2.607 -0.067 -0.026 0.040 172.6 371.6 -1088.4 32.4
C 0.341 -1.870 2.344 0.043 -0.046 0.040 -604.9 155.4 -509.0 26.8
C -0.568 -1.314 1.138 -0.091 0.034 -0.012 237.6 -292.5 219.7 17.1
C -1.481 -2.186 0.560 -0.045 -0.009 0.000 -58.5 142.3 -213.4 -0.7
C -2.133 -1.757 -0.645 0.018 -0.028 -0.105 101.7 118.1 133.8 7.8
C -1.866 -0.482 -1.169 0.086 -0.025 -0.101 279.8 -40.3 460.8 10.7
C -0.981 0.442 -0.447 0.033 0.059 0.020 -142.1 -585.3 31.0 19.3
N -0.763 1.672 -0.762 -0.013 -0.020 0.142 188.9 775.9 -302.5 30.5
C -1.287 2.425 -2.004 0.006 0.061 -0.035 181.5 -101.6 412.8 9.8
C -0.695 3.808 -2.169 0.022 0.065 0.012 403.9 -696.3 -357.1 20.3
O -2.124 1.913 -2.653 0.017 0.015 0.049 -101.6 -19.4 -142.9 4.5
C -0.296 -0.088 0.656 -0.006 -0.023 0.017 111.5 308.6 -43.5 4.3
H 1.945 -1.566 -0.183 0.086 0.034 -0.004 -458.1 -158.9 -254.4 21.9
H 3.248 -0.422 -0.219 -0.007 0.062 0.064 78.7 101.6 -125.1 1.1
H 3.411 -2.060 0.387 -0.032 0.056 0.004 140.4 -146.9 -51.5 6.5
H 1.943 -1.722 3.363 -0.072 0.148 -0.141 562.5 -260.3 1069.9 114.9
H -0.254 -2.365 2.966 -0.013 0.074 -0.048 -207.8 -197.0 278.9 12.6
H -1.606 -3.147 0.954 -0.001 0.021 -0.004 -31.4 -111.8 46.8 1.3
H -2.938 -2.254 -1.144 -0.053 0.121 -0.142 -7.0 -78.8 0.9 4.6
H -2.460 -0.098 -1.851 0.054 0.013 0.067 -232.9 141.0 -333.4 16.5
H 0.052 2.221 -0.301 0.106 0.033 0.074 -197.9 -159.0 -84.8 16.2
H 0.115 3.696 -3.020 0.016 0.021 -0.120 -110.3 21.6 186.2 11.8
H -0.373 4.286 -1.393 -0.037 0.097 -0.128 221.8 208.5 461.2 23.5
H -1.342 4.344 -2.588 0.148 -0.032 0.016 -538.5 411.0 -330.1 49.1
H 0.477 0.638 1.095 0.065 0.034 -0.029 -112.1 -139.9 -20.3 5.7

Sum of the work: 509.0 kJ/mol. Energy above the relaxed shape: 489.4 kJ/mol

O=C1N[C@H]([C@@H]2CO2)[C@H]1S

16
positions, displacements, forces, work
O -2.869 1.361 -0.655 0.000 0.000 0.000 -6.0 1.6 0.0 0.0
C -1.799 0.840 -0.516 0.000 0.000 0.000 5.2 -0.4 -1.4 0.0
N -1.137 -0.162 -1.171 0.000 0.000 0.000 -6.4 11.6 -7.9 0.0
C 0.112 -0.029 -0.416 0.000 0.000 0.000 -40.7 -84.5 77.0 0.0
C 0.477 -1.301 0.357 -0.060 -0.036 0.050 459.9 251.2 -339.6 26.8
C 1.947 -1.497 0.613 0.000 0.000 0.000 -124.2 -26.4 -2.2 0.0
O 1.306 -2.188 -0.464 0.000 0.000 0.000 -50.1 15.0 69.8 0.0
C -0.607 1.049 0.437 0.000 0.000 0.000 -4.9 7.0 -6.4 0.0
S 0.117 2.694 0.344 0.000 0.000 0.000 -0.8 0.7 0.3 0.0
H -1.351 -0.645 -2.028 0.000 0.000 0.000 1.0 0.9 1.0 0.0
H 0.936 0.365 -1.012 0.000 0.000 0.000 8.5 -22.8 12.6 0.0
H -0.221 -1.728 0.931 0.000 0.000 0.000 -240.6 -161.7 196.7 0.0
H 2.210 -2.116 1.459 0.000 0.000 0.000 13.4 -7.9 -4.5 0.0
H 2.680 -0.762 0.309 0.000 0.000 0.000 -15.4 14.7 3.6 0.0
H -0.803 0.745 1.463 0.000 0.000 0.000 0.2 0.8 0.8 0.0
H -1.056 3.337 0.402 0.000 0.000 0.000 0.5 0.1 0.0 0.0

Sum of the work: 26.8 kJ/mol. Energy above the relaxed shape: 25.7 kJ/mol